Calculated conformers (gas phase, atoms numbered as in the SMILES, hydrogens last, ±0.004 eV)

CN(C)C(=O)CC(=O)C=O

{"conformer": "1", "shape": "C1-N2-C4-O5 178°; N2-C4-C6-C7 176°; C4-C6-C7-O8 116°; C6-C7-C9-O10 -25°", "energy_above_the_lowest_ev": 0.000}
{"conformer": "2", "shape": "C1-N2-C4-O5 -7°; N2-C4-C6-C7 -80°; C4-C6-C7-O8 14°; C6-C7-C9-O10 -4°", "energy_above_the_lowest_ev": 0.071}

C=C[C@H](C#CC)S/C=C/Cc1ccccc1

{"conformer": "1", "shape": "C1-C2-C3-C4 7°; C2-C3-S7-C8 69°; C3-S7-C8-C9 -131°; C8-C9-C10-C11 -116°; C9-C10-C11-C12 -138°", "energy_above_the_lowest_ev": 0.000}
{"conformer": "2", "shape": "C1-C2-C3-C4 4°; C2-C3-S7-C8 -170°; C3-S7-C8-C9 -120°; C8-C9-C10-C11 -115°; C9-C10-C11-C12 54°", "energy_above_the_lowest_ev": 0.015}
{"conformer": "3", "shape": "C1-C2-C3-C4 4°; C2-C3-S7-C8 178°; C3-S7-C8-C9 142°; C8-C9-C10-C11 2°; C9-C10-C11-C12 -90°", "energy_above_the_lowest_ev": 0.020}
{"conformer": "4", "shape": "C1-C2-C3-C4 -133°; C2-C3-S7-C8 -64°; C3-S7-C8-C9 -143°; C8-C9-C10-C11 -6°; C9-C10-C11-C12 -86°", "energy_above_the_lowest_ev": 0.022}
{"conformer": "5", "shape": "C1-C2-C3-C4 -120°; C2-C3-S7-C8 71°; C3-S7-C8-C9 -120°; C8-C9-C10-C11 -114°; C9-C10-C11-C12 67°", "energy_above_the_lowest_ev": 0.070}

C=C[C@H](C#CC)S/C=C\Cc1ccccc1

{"conformer": "1", "shape": "C1-C2-C3-C4 9°; C2-C3-S7-C8 69°; C3-S7-C8-C9 -137°; C8-C9-C10-C11 120°; C9-C10-C11-C12 131°", "energy_above_the_lowest_ev": 0.000}
{"conformer": "2", "shape": "C1-C2-C3-C4 5°; C2-C3-S7-C8 -171°; C3-S7-C8-C9 -137°; C8-C9-C10-C11 116°; C9-C10-C11-C12 -74°", "energy_above_the_lowest_ev": 0.017}
{"conformer": "3", "shape": "C1-C2-C3-C4 5°; C2-C3-S7-C8 66°; C3-S7-C8-C9 -172°; C8-C9-C10-C11 -105°; C9-C10-C11-C12 -113°", "energy_above_the_lowest_ev": 0.018}
{"conformer": "4", "shape": "C1-C2-C3-C4 -128°; C2-C3-S7-C8 -64°; C3-S7-C8-C9 -148°; C8-C9-C10-C11 -104°; C9-C10-C11-C12 -112°", "energy_above_the_lowest_ev": 0.040}
{"conformer": "5", "shape": "C1-C2-C3-C4 -128°; C2-C3-S7-C8 -66°; C3-S7-C8-C9 -151°; C8-C9-C10-C11 118°; C9-C10-C11-C12 -65°", "energy_above_the_lowest_ev": 0.046}

C(=C/c1cccc2ccccc12)/c1cnc[nH]1

{"conformer": "1", "shape": "C1-C2-C3-C4 65°; C2-C1-C13-C14 -179°", "energy_above_the_lowest_ev": 0.000}
{"conformer": "2", "shape": "C1-C2-C3-C4 -109°; C2-C1-C13-C14 -176°", "energy_above_the_lowest_ev": 0.003}
{"conformer": "3", "shape": "C1-C2-C3-C4 116°; C2-C1-C13-C14 174°", "energy_above_the_lowest_ev": 0.003}
{"conformer": "4", "shape": "C1-C2-C3-C4 -76°; C2-C1-C13-C14 -178°", "energy_above_the_lowest_ev": 0.004}
{"conformer": "5", "shape": "C1-C2-C3-C4 99°; C2-C1-C13-C14 180°", "energy_above_the_lowest_ev": 0.006}